Enthalpies of isomers, computed (isolated molecules, 298.15 K)

**C7H12OS (±1.7 kJ/mol)**

isomer: ΔH relative to the lowest isomer listed (kJ/mol)
- C1CC[C@H]2OCS[C@H]2C1: 0
- C1C[C@@H]2CCS[C@@H]2CO1: 8
- O=C[C@@H]1CCCCCS1: 19
- C1CC[C@@H]2SOC[C@@H]2C1: 48

**C13H16OS (±1 kJ/mol)**

- C=C[C@@H](OC)S/C=C\Cc1ccccc1: 0
- C=C[C@@H](OC)S/C=C/Cc1ccccc1: 0

**C12H16O2 (±3 kJ/mol)**

- OCC/C=C/[C@@H](O)Cc1ccccc1: 0
- CC(C)CO/C=C/Oc1ccccc1: 63
- COC/C=C/OCc1ccc(C)cc1: 74
- COC/C=C/OCCc1ccccc1: 78
- COCCO/C=C\Cc1ccccc1: 82

**C14H19N3O4S (±1.3 kJ/mol)**

- CC(=O)[C@]1(O/C=N/O)C[C@@H](NC(=O)[C@@H]2C[C@@H](C#N)CCS2)C1: 0
- CC(=O)[C@]1(O/C=N\O)C[C@@H](NC(=O)[C@@H]2C[C@@H](C#N)CCS2)C1: 5
- CC(=O)[C@]1(O/C=N\O)C[C@@H](NC(=O)[C@@H]2C[C@H](C#N)CCS2)C1: 9
- CC(=O)[C@]1(O/C=N/O)C[C@H](NC(=O)[C@@H]2C[C@H](C#N)CCS2)C1: 9